## Heats of reaction (calculated, isolated molecules, 298.15 K, ±0.8 kcal/mol)

reaction	type	ΔH (kcal/mol)
CC + Cc1cccc2cc(N(C)C)[nH]c12 -> CCc1cccc2cc(N(C)C)[nH]c12 + C	reverse of the exchange of groups with methane	-2.4
CCc1ccc(Cl)c2cc(N(C)C)[nH]c12 + Cl -> CCc1cccc2cc(N(C)C)[nH]c12 + ClCl	reverse of the chlorination of the aromatic ring	30.8
CCc1cc([N+](=O)[O-])cc2cc(N(C)C)[nH]c12 + O -> CCc1cccc2cc(N(C)C)[nH]c12 + O[N+](=O)[O-]	reverse of the nitration of the aromatic ring with nitric acid	33.5
CCc1c(Cl)ccc2cc(N(C)C)[nH]c12 + Cl -> CCc1cccc2cc(N(C)C)[nH]c12 + ClCl	reverse of the chlorination of the aromatic ring	30.2
CC(C)c1cc(C#N)cc([N+](=O)[O-])c1[N+](=O)[O-] + O -> CC(C)c1cc(C#N)cc([N+](=O)[O-])c1 + O[N+](=O)[O-]	reverse of the nitration of the aromatic ring with nitric acid	17.3
CC(C)c1cc(C(N)=O)cc([N+](=O)[O-])c1 -> CC(C)c1cc(C#N)cc([N+](=O)[O-])c1 + O	reverse of the addition of water to the C≡N bond	19.3
CC(C)c1cc(C#N)cc([N+](=O)[O-])c1Cl + Cl -> CC(C)c1cc(C#N)cc([N+](=O)[O-])c1 + ClCl	reverse of the chlorination of the aromatic ring	20.7
CC(C)c1cc([N+](=O)[O-])cc(C#N)c1[N+](=O)[O-] + O -> CC(C)c1cc(C#N)cc([N+](=O)[O-])c1 + O[N+](=O)[O-]	reverse of the nitration of the aromatic ring with nitric acid	20.2